Calculated geometry of CP(C)C[C@H](C#N)C(C)(C)C, C9H18NP (gas phase, Å, at the energy minimum)

29
CP(C)C[C@H](C#N)C(C)(C)C C9H18NP
H -3.1817 -0.3708 1.2031
C 0.4054 0.1143 -0.7730
C 2.4074 -1.8191 -1.4088
N 1.0665 -2.0306 1.8542
H 1.1093 -0.3157 -3.5172
H -0.9193 -0.3527 3.2148
H -0.9421 2.6433 0.9234
C 0.7088 -1.0399 1.3755
H 1.6186 1.3670 -3.2561
C -1.2031 0.5973 2.7631
H -2.6210 2.1337 1.1047
H 0.0252 1.0376 -1.2119
C -2.1910 -0.5802 0.7992
H -2.2783 -0.6281 -0.2860
H 0.8744 1.0007 1.1189
H -0.5018 1.3607 3.1040
H -1.7788 1.8318 -0.4079
C -1.6583 1.8584 0.6741
C 1.8927 0.3235 -3.1062
H -1.8786 -1.5590 1.1646
H 3.3541 -2.0196 -1.9103
H 2.8174 0.1377 -3.6515
H 1.6030 -2.3002 -1.9683
H -0.1733 -0.7144 -1.1875
P 2.1741 -0.0007 -1.3199
C 0.2273 0.1992 0.7491
H -2.1948 0.8634 3.1288
H 2.4539 -2.2469 -0.4101
C -1.2160 0.5094 1.2372

Rotational constants (GHz): 1.468, 0.583, 0.479